C60 fullerenes with a closed shell (from a machine-learned potential, ±17 kJ/mol), computed:

- C60 no. 1045: pairs of pentagons that share an edge 9, roundness (shortest over longest axis) 0.73, energy above the lowest C60 cage with a closed shell 855 kJ/mol
- C60 no. 89: pairs of pentagons that share an edge 10, roundness (shortest over longest axis) 0.60, energy above the lowest C60 cage with a closed shell 893 kJ/mol
- C60 no. 1438: pairs of pentagons that share an edge 5, roundness (shortest over longest axis) 0.74, energy above the lowest C60 cage with a closed shell 532 kJ/mol
- C60 no. 170: pairs of pentagons that share an edge 10, roundness (shortest over longest axis) 0.63, energy above the lowest C60 cage with a closed shell 916 kJ/mol


Isomers of C50 with a closed shell (machine-learned potential, ±0.17 eV):

- C50 no. 260: pairs of pentagons that share an edge 6, roundness (shortest over longest axis) 0.83, energy above the lowest C50 cage with a closed shell 0.94 eV
- C50 no. 218: pairs of pentagons that share an edge 8, roundness (shortest over longest axis) 0.78, energy above the lowest C50 cage with a closed shell 2.64 eV
- C50 no. 214: pairs of pentagons that share an edge 8, roundness (shortest over longest axis) 0.76, energy above the lowest C50 cage with a closed shell 2.67 eV
- C50 no. 208: pairs of pentagons that share an edge 9, roundness (shortest over longest axis) 0.94, energy above the lowest C50 cage with a closed shell 2.82 eV
- C50 no. 111: pairs of pentagons that share an edge 9, roundness (shortest over longest axis) 0.76, energy above the lowest C50 cage with a closed shell 3.17 eV
- C50 no. 207: pairs of pentagons that share an edge 9, roundness (shortest over longest axis) 0.88, energy above the lowest C50 cage with a closed shell 3.20 eV
- C50 no. 206: pairs of pentagons that share an edge 9, roundness (shortest over longest axis) 0.80, energy above the lowest C50 cage with a closed shell 3.73 eV
- C50 no. 117: pairs of pentagons that share an edge 9, roundness (shortest over longest axis) 0.77, energy above the lowest C50 cage with a closed shell 3.82 eV
- C50 no. 153: pairs of pentagons that share an edge 9, roundness (shortest over longest axis) 0.73, energy above the lowest C50 cage with a closed shell 3.89 eV
- C50 no. 194: pairs of pentagons that share an edge 9, roundness (shortest over longest axis) 0.77, energy above the lowest C50 cage with a closed shell 3.96 eV
- C50 no. 198: pairs of pentagons that share an edge 9, roundness (shortest over longest axis) 0.80, energy above the lowest C50 cage with a closed shell 4.01 eV
- C50 no. 220: pairs of pentagons that share an edge 9, roundness (shortest over longest axis) 0.79, energy above the lowest C50 cage with a closed shell 4.03 eV
- C50 no. 242: pairs of pentagons that share an edge 8, roundness (shortest over longest axis) 0.70, energy above the lowest C50 cage with a closed shell 4.11 eV
- C50 no. 230: pairs of pentagons that share an edge 9, roundness (shortest over longest axis) 0.73, energy above the lowest C50 cage with a closed shell 4.13 eV
- C50 no. 213: pairs of pentagons that share an edge 9, roundness (shortest over longest axis) 0.72, energy above the lowest C50 cage with a closed shell 4.16 eV
- C50 no. 145: pairs of pentagons that share an edge 10, roundness (shortest over longest axis) 0.77, energy above the lowest C50 cage with a closed shell 4.46 eV
- C50 no. 91: pairs of pentagons that share an edge 10, roundness (shortest over longest axis) 0.72, energy above the lowest C50 cage with a closed shell 4.60 eV
- C50 no. 234: pairs of pentagons that share an edge 10, roundness (shortest over longest axis) 0.74, energy above the lowest C50 cage with a closed shell 4.64 eV
- C50 no. 238: pairs of pentagons that share an edge 9, roundness (shortest over longest axis) 0.72, energy above the lowest C50 cage with a closed shell 4.64 eV
- C50 no. 147: pairs of pentagons that share an edge 10, roundness (shortest over longest axis) 0.73, energy above the lowest C50 cage with a closed shell 5.02 eV
- C50 no. 54: pairs of pentagons that share an edge 10, roundness (shortest over longest axis) 0.71, energy above the lowest C50 cage with a closed shell 5.05 eV
- C50 no. 127: pairs of pentagons that share an edge 10, roundness (shortest over longest axis) 0.71, energy above the lowest C50 cage with a closed shell 5.17 eV
- C50 no. 157: pairs of pentagons that share an edge 12, roundness (shortest over longest axis) 0.77, energy above the lowest C50 cage with a closed shell 5.47 eV
- C50 no. 41: pairs of pentagons that share an edge 11, roundness (shortest over longest axis) 0.65, energy above the lowest C50 cage with a closed shell 5.75 eV
- C50 no. 135: pairs of pentagons that share an edge 10, roundness (shortest over longest axis) 0.65, energy above the lowest C50 cage with a closed shell 5.89 eV
- C50 no. 73: pairs of pentagons that share an edge 11, roundness (shortest over longest axis) 0.64, energy above the lowest C50 cage with a closed shell 6.11 eV
- C50 no. 46: pairs of pentagons that share an edge 11, roundness (shortest over longest axis) 0.65, energy above the lowest C50 cage with a closed shell 6.69 eV
- C50 no. 4: pairs of pentagons that share an edge 13, roundness (shortest over longest axis) 0.57, energy above the lowest C50 cage with a closed shell 7.41 eV
- C50 no. 5: pairs of pentagons that share an edge 13, roundness (shortest over longest axis) 0.58, energy above the lowest C50 cage with a closed shell 7.53 eV
- C50 no. 6: pairs of pentagons that share an edge 14, roundness (shortest over longest axis) 0.56, energy above the lowest C50 cage with a closed shell 8.59 eV

Over 212 cages, each further pair of touching pentagons costs about 0.97 eV.


Isomers of C56 with a closed shell (machine-learned potential, ±4 kcal/mol):

cage,pairs of pentagons that share an edge,roundness (shortest over longest axis),energy above the lowest C56 cage with a closed shell (kcal/mol)
C56 no. 848,6,0.77,57.9
C56 no. 633,7,0.71,82.8
C56 no. 398,9,0.80,97.6
C56 no. 203,9,0.65,125.4